## Reaction thermochemistry, computed (gas phase, 298.15 K, from a machine-learned potential, ±2 kJ/mol)

reaction: type | reaction enthalpy (kJ/mol) | ΔG (kJ/mol)
C=CC(Cl)SC#N + Br → CC(Br)C(Cl)SC#N: addition of hydrogen bromide to the C=C bond | -74.3 | -27.8
C=CC(Cl)SC#N + O → C=CC(Cl)SC(N)=O: addition of water to the C≡N bond | -104.4 | -56.5
C=CC(Cl)SC#N + O → N#CSC(Cl)CCO: addition of water to the C=C bond | -45.6 | 1.9
C=CC(Cl)SC#N + BrBr → N#CSC(Cl)C(Br)CBr: addition of bromine to the C=C bond | -105.7 | -55.5
OB(O)c1cncnc1 + O[N+](=O)[O-] → O=[N+]([O-])c1ncc(B(O)O)cn1 + O: nitration of the aromatic ring with nitric acid | -103.5 | -98.3
OB(O)c1cncnc1 + O[N+](=O)[O-] → O=[N+]([O-])c1ncncc1B(O)O + O: nitration of the aromatic ring with nitric acid | -114.7 | -109.3
OB(O)c1cncnc1 + ClCl → OB(O)c1cnc(Cl)nc1 + Cl: chlorination of the aromatic ring | -126.9 | -124.9
OB(O)c1cncnc1 + ClCl → OB(O)c1cncnc1Cl + Cl: chlorination of the aromatic ring | -117.9 | -116.3
NCC#CCCN + ClCl → NCC#CC(Cl)CN + Cl: chlorination of a saturated carbon | -119.7 | -117.3
NCC#CCCN + ClCl → NCCC#CC(N)Cl + Cl: chlorination of a saturated carbon | -134.2 | -130.5
NCC#CCCN + [H][H] → NCC=CCCN: hydrogenation of the C#C bond to C=C | -163.7 | -124.8
NCC#CCCN + C → CCC#CCN + CN: exchange of groups with methane | 22.3 | 13.4
Oc1cnc(Cl)nc1 + O[N+](=O)[O-] → O=[N+]([O-])c1nc(Cl)ncc1O + O: nitration of the aromatic ring with nitric acid | -122.3 | -114.5
Oc1cnc(Cl)nc1 + ClCl → Oc1cnc(Cl)nc1Cl + Cl: chlorination of the aromatic ring | -133.5 | -130.4
CC(C)(Cl)CCl + C → CC(C)Cl + CCCl: exchange of groups with methane | 21.9 | 11.4
CC(C)(Cl)CCl + O → CC(C)(Cl)CO + Cl: exchange of chlorine for hydroxyl | 18.1 | 20.6
CC(C)(Cl)CCl + ClCl → CC(C)(Cl)C(Cl)Cl + Cl: chlorination of a saturated carbon | -102.6 | -99.2
CC(C)(Cl)CCl → C=C(C)CCl + Cl: loss of hydrogen chloride | 74.9 | 27.6
c1ccoc1 + ClCl → Clc1ccco1 + Cl: chlorination of the aromatic ring | -110.4 | -110.4
c1ccoc1 + O[N+](=O)[O-] → O=[N+]([O-])c1ccco1 + O: nitration of the aromatic ring with nitric acid | -105.6 | -102.2
c1ccoc1 + O[N+](=O)[O-] → O=[N+]([O-])c1ccoc1 + O: nitration of the aromatic ring with nitric acid | -113.2 | -109.9
c1ccoc1 + ClCl → Clc1ccoc1 + Cl: chlorination of the aromatic ring | -108.2 | -108.4